Conformers (calculated, gas phase, atoms numbered as in the SMILES, hydrogens last, ±0.1 kcal/mol):

**O=S(=O)(Nc1cccc2ccncc12)c1cccs1**

| conformer | shape | energy above the lowest (kcal/mol) |
| --- | --- | --- |
| 1 | O1-S2-N4-C5 56°; S2-N4-C5-C6 -73°; O1-S2-C15-C16 -31° | 0.00 |
| 2 | O1-S2-N4-C5 -170°; S2-N4-C5-C6 94°; O1-S2-C15-C16 -157° | 1.38 |
| 3 | O1-S2-N4-C5 -56°; S2-N4-C5-C6 -94°; O1-S2-C15-C16 23° | 1.38 |
| 4 | O1-S2-N4-C5 59°; S2-N4-C5-C6 96°; O1-S2-C15-C16 159° | 1.69 |

**O=S(=O)(Nc1cccc2ccsc12)[C@@H]1NCCCS1**

| conformer | shape | energy above the lowest (kcal/mol) |
| --- | --- | --- |
| 1 | O1-S2-N4-C5 148°; S2-N4-C5-C6 81°; O1-S2-C14-N15 62°; S2 on C14 axial | 0.00 |
| 2 | O1-S2-N4-C5 -41°; S2-N4-C5-C6 38°; O1-S2-C14-N15 178° | 0.80 |
| 3 | O1-S2-N4-C5 92°; S2-N4-C5-C6 -50°; O1-S2-C14-N15 -153°; S2 on C14 axial | 0.97 |
| 4 | O1-S2-N4-C5 -53°; S2-N4-C5-C6 55°; O1-S2-C14-N15 -59° | 1.02 |
| 5 | O1-S2-N4-C5 43°; S2-N4-C5-C6 102°; O1-S2-C14-N15 -46°; S2 on C14 equatorial | 1.16 |

**O=S(=O)(Nc1cccc2ncccc12)c1nncs1**

| conformer | shape | energy above the lowest (kcal/mol) |
| --- | --- | --- |
| 1 | O1-S2-N4-C5 -174°; S2-N4-C5-C6 96°; O1-S2-C15-N16 63° | 0.00 |
| 2 | O1-S2-N4-C5 49°; S2-N4-C5-C6 96°; O1-S2-C15-N16 -161° | 0.03 |
| 3 | O1-S2-N4-C5 -175°; S2-N4-C5-C6 -74°; O1-S2-C15-N16 46° | 0.07 |
| 4 | O1-S2-N4-C5 -53°; S2-N4-C5-C6 70°; O1-S2-C15-N16 175° | 0.09 |